**Calculated conformers (isolated molecules, atoms numbered as in the SMILES, hydrogens last, machine-learned potential, ±0.4 kJ/mol)**

ONc1cccc(O)c1COc1cncnc1

{"conformer": "1", "shape": "H18-O1-N2-C3 120°; O1-N2-C3-C4 -18°; C6-C7-O8-H23 2°; C7-C9-C10-O11 125°; C9-C10-O11-C12 -70°", "delta_e_kj_per_mol": 0.00}
{"conformer": "2", "shape": "H18-O1-N2-C3 117°; O1-N2-C3-C4 -3°; C6-C7-O8-H23 -161°; C7-C9-C10-O11 -48°; C9-C10-O11-C12 -70°", "delta_e_kj_per_mol": 5.56}
{"conformer": "3", "shape": "H18-O1-N2-C3 -121°; O1-N2-C3-C4 14°; C6-C7-O8-H23 -1°; C7-C9-C10-O11 -117°; C9-C10-O11-C12 180°", "delta_e_kj_per_mol": 5.60}

ONc1cccc2[nH]nnc12

{"conformer": "1", "shape": "H12-O1-N2-C3 -124°; O1-N2-C3-C4 29°", "delta_e_kj_per_mol": 0.00}
{"conformer": "2", "shape": "H12-O1-N2-C3 -82°; O1-N2-C3-C4 -137°", "delta_e_kj_per_mol": 6.49}
{"conformer": "3", "shape": "H12-O1-N2-C3 -56°; O1-N2-C3-C4 -27°", "delta_e_kj_per_mol": 9.64}

ONc1cccc2c(C(F)(F)F)coc12

{"conformer": "1", "shape": "H16-O1-N2-C3 -123°; O1-N2-C3-C4 27°; C7-C8-C9-F10 -179°", "delta_e_kj_per_mol": 0.00}
{"conformer": "2", "shape": "H16-O1-N2-C3 -113°; O1-N2-C3-C4 -127°; C7-C8-C9-F10 177°", "delta_e_kj_per_mol": 5.15}
{"conformer": "3", "shape": "H16-O1-N2-C3 -53°; O1-N2-C3-C4 -27°; C7-C8-C9-F10 -60°", "delta_e_kj_per_mol": 10.50}